**Enthalpies of isomers, computed (gas phase, 298.15 K)**

**C21H26N2O (±1 kcal/mol)**

| isomer | ΔH relative to the lowest isomer listed (kcal/mol) |
| --- | --- |
| O=C(N[C@H]1CCC[C@H]2CCCCC[C@@H]21)c1cccc2ccncc12 | 0.0 |
| C=Cc1cc(NCc2cccc(O)c2)c2c(c1)[C@H]([C@H](C)CN)CC2 | 28.7 |

**C12H15N3O4 (±0.8 kcal/mol)**

| isomer | ΔH relative to the lowest isomer listed (kcal/mol) |
| --- | --- |
| CC(=O)Nc1cc(OC(=O)[C@H]2CCCOC2)cnn1 | 0.0 |
| NC(=O)Oc1ccccc1/N=N/[C@H]1CCOC[C@@H]1O | 5.1 |
| COC(=O)[C@H]1CNN[C@H]1OCC(=O)c1cccnc1 | 23.2 |
| CC(=O)N[C@H]1C[C@@H]([N+](=O)[O-])Cc2ccc(NO)cc21 | 59.5 |
| CC(=O)N[C@]1(C#Cc2onnc2CCO)CCOC1 | 64.5 |
| C[C@H](OC(C)(C)CO)c1cnc([N+](=O)[O-])c(C#N)c1 | 69.5 |
| O=[N+]([O-])c1ncncc1O[C@H]1CO[C@@H]2CCCC[C@@H]21 | 69.7 |
| CCO[C@H]1C[C@@H]1OC(=O)c1cnc(OC2CC2)nn1 | 70.8 |

**C12H10N4O4 (±0.3 kcal/mol)**

| isomer | ΔH relative to the lowest isomer listed (kcal/mol) |
| --- | --- |
| O=[N+]([O-])c1c(/C=N/c2ccnc(O)n2)cccc1CO | 0.0 |
| O=[N+]([O-])c1c(/C=N\c2ccnc(O)n2)cccc1CO | 3.2 |

**C4H4BrClO (±0.17 kcal/mol)**

| isomer | ΔH relative to the lowest isomer listed (kcal/mol) |
| --- | --- |
| O=C(/C=C/Br)CCl | 0.0 |
| O=C(/C=C\Br)CCl | 2.9 |

**C11H6F6 (±0.7 kcal/mol)**

| isomer | ΔH relative to the lowest isomer listed (kcal/mol) |
| --- | --- |
| FC(F)(F)C=C=Cc1ccc(C(F)(F)F)cc1 | 0.0 |
| FC(F)(F)c1ccc(C2=C[C@H]2C(F)(F)F)cc1 | 13.2 |

**C8H14O4S (±0.2 kcal/mol)**

| isomer | ΔH relative to the lowest isomer listed (kcal/mol) |
| --- | --- |
| CO[C@H]1[C@H](CO)CC[C@]1(S)C(=O)O | 0.0 |
| CO[C@H]1[C@H](CO)CC[C@@]1(S)C(=O)O | 0.9 |
| CO[C@H]1[C@@H](CO)CC[C@]1(S)C(=O)O | 1.0 |
| CO[C@H]1[C@@H](CO)CC[C@@]1(S)C(=O)O | 1.0 |

**C8H12O2 (±0.2 kcal/mol)**

| isomer | ΔH relative to the lowest isomer listed (kcal/mol) |
| --- | --- |
| COC/C(=C\C=O)C1CC1 | 0.0 |
| COC/C(=C/C=O)C1CC1 | 0.4 |

**C12H11NO2 (±0.2 kcal/mol)**

| isomer | ΔH relative to the lowest isomer listed (kcal/mol) |
| --- | --- |
| C#CC[C@H]1C(=O)N[C@@H]1Oc1ccccc1 | 0.0 |
| C#CC[C@H]1C(=O)N[C@H]1Oc1ccccc1 | 0.6 |